Bonds broken and formed, computed (gas phase, 298.15 K, bond dissociation enthalpies in kJ/mol, machine-learned potential, ±2 kJ/mol)

CS(=O)(=O)CC=CC(=O)CS + N -> CS(=O)(=O)CC=CN + O=CCS; broken C-C in CS(=O)(=O)CC=CC(=O)CS 404.2, N-H in N 448.6; formed C-N in CS(=O)(=O)CC=CN 444.8, C-H in O=CCS 375.2; ΔH 852.8 - 820.0 = 32.8 kJ/mol